## Calculated conformers (isolated molecules, atoms numbered as in the SMILES, hydrogens last, from a machine-learned potential, ±0.4 kJ/mol)

### CC(=O)O/N=C\Nc1nnn[nH]1

conformer: shape, ΔE (kJ/mol)
1: C1-C2-O4-N5 0°; C2-O4-N5-C6 180°; N5-C6-N7-C8 -180°; C6-N7-C8-N9 0°, 0.0
2: C1-C2-O4-N5 180°; C2-O4-N5-C6 180°; N5-C6-N7-C8 179°; C6-N7-C8-N9 0°, 8.7
3: C1-C2-O4-N5 0°; C2-O4-N5-C6 180°; N5-C6-N7-C8 180°; C6-N7-C8-N9 -180°, 10.3
4: C1-C2-O4-N5 -1°; C2-O4-N5-C6 -179°; N5-C6-N7-C8 1°; C6-N7-C8-N9 180°, 11.6

### CC#CC/C=C\C1CCC1

1: C3-C4-C5-C6 123°; C5-C6-C7-C8 126°, 0.0
2: C3-C4-C5-C6 122°; C5-C6-C7-C8 -130°, 0.0
3: C3-C4-C5-C6 84°; C5-C6-C7-C8 133°, 1.8
4: C3-C4-C5-C6 -115°; C5-C6-C7-C8 73°, 3.8
5: C3-C4-C5-C6 119°; C5-C6-C7-C8 -152°, 4.1